# Reaction enthalpies from bond strengths (computed, gas phase, 298.15 K, bond dissociation enthalpies in kJ/mol, machine-learned potential, ±2 kJ/mol)

CC(=O)OCC=N + CCl -> C + CC(=O)OC(Cl)C=N; broken H-C in CC(=O)OCC=N 362.0, C-Cl in CCl 349.7; formed H-C in C 438.0, C-Cl in CC(=O)OC(Cl)C=N 293.1; ΔH 711.7 - 731.1 = -19.4 kJ/mol

CC(C)(C)C(=N)CCC(=O)O + Br -> CC(C)(C)Br + N=CCCC(=O)O; broken C-C in CC(C)(C)C(=N)CCC(=O)O 355.7, Br-H in Br 364.7; formed C-Br in CC(C)(C)Br 297.3, C-H in N=CCCC(=O)O 403.9; ΔH 720.4 - 701.2 = 19.2 kJ/mol

CC(C)C(=N)CCC#N + C -> CCC#N + CC(=N)C(C)C; broken C-C in CC(C)C(=N)CCC#N 312.5, C-H in C 438.0; formed C-C in CCC#N 350.1, C-H in CC(=N)C(C)C 386.4; ΔH 750.5 - 736.5 = 14.0 kJ/mol

CCC(C)=N + O -> CO + CCC=N; broken C-C in CCC(C)=N 371.4, O-H in O 496.4; formed C-O in CO 384.1, C-H in CCC=N 397.2; ΔH 867.8 - 781.3 = 86.5 kJ/mol